# Reaction thermochemistry, computed (isolated molecules, 298.15 K, from a machine-learned potential, ±0.5 kcal/mol)

reaction,type,reaction enthalpy (kcal/mol),ΔG (kcal/mol)
O=C(Cl)CCF + methane (C) → acetyl chloride (CC(=O)Cl) + CCF,exchange of groups with methane,0.3,-1.6
O=C(Cl)CCF + methane (C) → CCC(=O)Cl + fluoromethane (CF),exchange of groups with methane,3.5,2.4
O=C(Cl)CCO + methane (C) → acetyl chloride (CC(=O)Cl) + ethanol (CCO),exchange of groups with methane,3.6,1.1
O=C(Cl)CCO + chlorine (ClCl) → O=C(Cl)C(Cl)CO + hydrogen chloride (Cl),chlorination of a saturated carbon,-24.5,-23.9
O=C(Cl)CS + methane (C) → acetyl chloride (CC(=O)Cl) + methanethiol (CS),exchange of groups with methane,0.3,-1.8
O=C(Cl)CS + water (O) → O=C(O)CS + hydrogen chloride (Cl),hydrolysis of the acyl chloride,-9.5,-8.9
C#CCC(=O)CBr + hydrogen ([H][H]) → C=CCC(=O)CBr,hydrogenation of the C#C bond to C=C,-41.0,-32.3
C#CCC(=O)CBr + hydrogen chloride (Cl) → C#CCC(=O)CCl + hydrogen bromide (Br),exchange of bromine for chlorine,2.7,2.5
C#CCC(=O)CC(C)C + chlorine (ClCl) → C#CC(Cl)C(=O)CC(C)C + hydrogen chloride (Cl),chlorination of a saturated carbon,-24.4,-23.7
C#CCC(=O)CC(C)C + methane (C) → C#CCC(=O)CC + propane (CCC),exchange of groups with methane,4.3,2.2
C#CCC(=O)CC(N)=O + hydroxylamine (NO) → C#CCC(CC(N)=O)=NO + water (O),oxime formation,-11.8,-9.8
C#CCC(=O)CC(N)=O + hydrogen cyanide (C#N) → C#CCC(O)(C#N)CC(N)=O,addition of hydrogen cyanide to the carbonyl group,-14.1,-2.2
C#CCC(=O)CCl + methane (C) → C#CCC=O + chloroethane (CCCl),exchange of groups with methane,6.0,3.8
C#CCC(=O)CCl + methylamine (CN) → C#CCC(CCl)=NC + water (O),imine formation with methylamine,-2.3,-1.4
C#CCC(=O)CN + hydrogen ([H][H]) → C#CCC(O)CN,hydrogenation of the C=O bond,-18.0,-8.3
C#CCC(=O)CN + methylamine (CN) → C#CCC(CN)=NC + water (O),imine formation with methylamine,-0.4,0.8